# Bonds broken and formed (calculated, isolated molecules, 298.15 K, bond dissociation enthalpies in kcal/mol, machine-learned potential, ±0.5 kcal/mol)

CCc1ccnc(C(C)C)n1 + Cl → CCCl + CC(C)c1ncccn1; broken C-C in CCc1ccnc(C(C)C)n1 98.6, Cl-H in Cl 103.0; formed C-Cl in CCCl 84.7, C-H in CC(C)c1ncccn1 105.9; ΔH 201.6 - 190.6 = 11.0 kcal/mol